Conformers of C=C[C@@H]1CCC[C@H](S(C)(=O)=O)[C@@H]1C(N)=O, calculated (gas phase, atoms numbered as in the SMILES, hydrogens last, from a machine-learned potential, ±0.1 kcal/mol)

conformer	shape	energy above the lowest (kcal/mol)
1	C1-C2-C3-C4 8°; C6-C7-S8-C9 -45°; C7-C12-C13-N14 114°; C12-C13-N14-H31 -22°; C2 on C3 equatorial; S8 on C7 equatorial; C13 on C12 axial	0.00
2	C1-C2-C3-C4 -121°; C6-C7-S8-C9 76°; C7-C12-C13-N14 98°; C12-C13-N14-H31 -20°; C2 on C3 equatorial; S8 on C7 equatorial; C13 on C12 axial; hydrogen bond N14-H···O10 2.27 Å	0.28
3	C1-C2-C3-C4 140°; C6-C7-S8-C9 -44°; C7-C12-C13-N14 104°; C12-C13-N14-H31 -173°; C2 on C3 equatorial; S8 on C7 equatorial; C13 on C12 axial; hydrogen bond N14-H···O10 2.26 Å	0.99
4	C1-C2-C3-C4 8°; C6-C7-S8-C9 76°; C7-C12-C13-N14 103°; C12-C13-N14-H31 -23°; C2 on C3 equatorial; S8 on C7 equatorial; C13 on C12 axial	1.34
5	C1-C2-C3-C4 137°; C6-C7-S8-C9 77°; C7-C12-C13-N14 99°; C12-C13-N14-H31 -167°; C2 on C3 equatorial; S8 on C7 equatorial; C13 on C12 axial; hydrogen bond N14-H···O11 2.27 Å	1.79